Geometry of C#C[C@@]1(C[C@H](NC)c2cc(O)cc(P(C)C)c2)CCCCCO1, C19H28NO2P (computed, gas phase, Å, at the energy minimum)

Rotational constants (GHz): 0.303, 0.177, 0.145

51
C19H28NO2P
C 1.204 1.149 1.998
C 1.470 0.705 0.909
C 1.862 0.157 -0.407
C 1.274 0.996 -1.549
C -0.219 0.814 -1.837
N -0.554 1.689 -2.959
C -1.865 1.394 -3.521
C -1.082 1.143 -0.641
C -1.321 2.468 -0.295
C -2.037 2.758 0.860
O -2.292 4.042 1.254
C -2.513 1.737 1.673
C -2.309 0.404 1.313
P -2.930 -0.874 2.462
C -4.732 -0.754 2.098
C -2.564 -2.419 1.544
C -1.596 0.117 0.148
C 3.398 0.190 -0.527
C 4.162 -0.511 0.594
C 4.332 -2.020 0.413
C 3.081 -2.773 -0.060
C 1.748 -2.152 0.332
O 1.330 -1.149 -0.588
H 0.917 1.547 2.940
H 1.470 2.050 -1.346
H 1.822 0.723 -2.457
H -0.391 -0.241 -2.086
H 0.149 1.571 -3.678
H -1.990 0.340 -3.797
H -2.634 1.642 -2.791
H -2.026 2.009 -4.404
H -0.940 3.262 -0.928
H -1.897 4.641 0.617
H -3.041 1.999 2.582
H -5.113 0.202 2.455
H -4.931 -0.840 1.030
H -5.256 -1.547 2.630
H -1.490 -2.597 1.519
H -3.029 -3.245 2.083
H -2.951 -2.402 0.525
H -1.392 -0.903 -0.142
H 3.683 1.243 -0.556
H 3.655 -0.242 -1.498
H 5.155 -0.066 0.675
H 3.663 -0.300 1.540
H 4.667 -2.436 1.365
H 5.138 -2.209 -0.298
H 3.113 -3.795 0.324
H 3.073 -2.855 -1.148
H 1.761 -1.750 1.349
H 0.965 -2.909 0.282